Computed forces (±0.014 nN), one bond to hydrogen stretched or pressed. Atoms in the order of the SMILES, hydrogens last

molecule,bond,relaxed length (pm),length (pm),"force on H, away from its neighbour (nN)",energy above the relaxed shape (zJ)
Fc1ccc([C@@H](Cl)c2ccccc2)cc1,C4–H17,108.3,130.0,-6.651,88
COCCOCCC#N,C4–H16,108.9,141.6,-7.142,159